**Effects of one substituent (calculated, isolated molecules, 298.15 K, ±0.6 kcal/mol)**

Bond dissociation enthalpy:

{"substituent": "phenyl", "molecule": "CC(C)(C)C(N)C(=O)NCc1ccccc1", "product": "CC(C)(C)C(N)C([NH])=O + [CH2]c1ccccc1", "bond_dissociation_enthalpy_kcal_per_mol": 85.6}
{"substituent": "4-fluorophenyl", "molecule": "CC(C)(C)C(N)C(=O)NCc1ccc(F)cc1", "product": "CC(C)(C)C(N)C([NH])=O + [CH2]c1ccc(F)cc1", "bond_dissociation_enthalpy_kcal_per_mol": 85.9}
{"substituent": "cyano", "molecule": "CC(C)(C)C(N)C(=O)NCC#N", "product": "CC(C)(C)C(N)C([NH])=O + [CH2]C#N", "bond_dissociation_enthalpy_kcal_per_mol": 87.1}
{"substituent": "dimethylamino", "molecule": "CN(C)CNC(=O)C(N)C(C)(C)C", "product": "[CH2]N(C)C + CC(C)(C)C(N)C([NH])=O", "bond_dissociation_enthalpy_kcal_per_mol": 91.8}
{"substituent": "acetyl", "molecule": "CC(=O)CNC(=O)C(N)C(C)(C)C", "product": "[CH2]C(C)=O + CC(C)(C)C(N)C([NH])=O", "bond_dissociation_enthalpy_kcal_per_mol": 92.0}
{"substituent": "mercapto", "molecule": "CC(C)(C)C(N)C(=O)NCS", "product": "CC(C)(C)C(N)C([NH])=O + [CH2]S", "bond_dissociation_enthalpy_kcal_per_mol": 92.1}
{"substituent": "methoxycarbonyl", "molecule": "COC(=O)CNC(=O)C(N)C(C)(C)C", "product": "[CH2]C(=O)OC + CC(C)(C)C(N)C([NH])=O", "bond_dissociation_enthalpy_kcal_per_mol": 93.0}
{"substituent": "amino", "molecule": "CC(C)(C)C(N)C(=O)NCN", "product": "CC(C)(C)C(N)C([NH])=O + [CH2]N", "bond_dissociation_enthalpy_kcal_per_mol": 93.5}
{"substituent": "cyclopropyl", "molecule": "CC(C)(C)C(N)C(=O)NCC1CC1", "product": "CC(C)(C)C(N)C([NH])=O + [CH2]C1CC1", "bond_dissociation_enthalpy_kcal_per_mol": 94.5}
{"substituent": "acetamido", "molecule": "CC(=O)NCNC(=O)C(N)C(C)(C)C", "product": "[CH2]NC(C)=O + CC(C)(C)C(N)C([NH])=O", "bond_dissociation_enthalpy_kcal_per_mol": 95.2}
{"substituent": "carbamoyl", "molecule": "CC(C)(C)C(N)C(=O)NCC(N)=O", "product": "CC(C)(C)C(N)C([NH])=O + [CH2]C(N)=O", "bond_dissociation_enthalpy_kcal_per_mol": 96.0}
{"substituent": "chloro", "molecule": "CC(C)(C)C(N)C(=O)NCCl", "product": "CC(C)(C)C(N)C([NH])=O + [CH2]Cl", "bond_dissociation_enthalpy_kcal_per_mol": 96.6}
{"substituent": "methoxy", "molecule": "COCNC(=O)C(N)C(C)(C)C", "product": "[CH2]OC + CC(C)(C)C(N)C([NH])=O", "bond_dissociation_enthalpy_kcal_per_mol": 97.3}
{"substituent": "ethyl", "molecule": "CCCNC(=O)C(N)C(C)(C)C", "product": "[CH2]CC + CC(C)(C)C(N)C([NH])=O", "bond_dissociation_enthalpy_kcal_per_mol": 97.5}
{"substituent": "isopropyl", "molecule": "CC(C)CNC(=O)C(N)C(C)(C)C", "product": "[CH2]C(C)C + CC(C)(C)C(N)C([NH])=O", "bond_dissociation_enthalpy_kcal_per_mol": 98.3}
{"substituent": "aminomethyl", "molecule": "CC(C)(C)C(N)C(=O)NCCN", "product": "CC(C)(C)C(N)C([NH])=O + [CH2]CN", "bond_dissociation_enthalpy_kcal_per_mol": 98.6}
{"substituent": "nitro", "molecule": "CC(C)(C)C(N)C(=O)NC[N+](=O)[O-]", "product": "CC(C)(C)C(N)C([NH])=O + [CH2][N+](=O)[O-]", "bond_dissociation_enthalpy_kcal_per_mol": 99.0}
{"substituent": "benzyl", "molecule": "CC(C)(C)C(N)C(=O)NCCc1ccccc1", "product": "CC(C)(C)C(N)C([NH])=O + [CH2]Cc1ccccc1", "bond_dissociation_enthalpy_kcal_per_mol": 99.6}
{"substituent": "hydroxymethyl", "molecule": "CC(C)(C)C(N)C(=O)NCCO", "product": "CC(C)(C)C(N)C([NH])=O + [CH2]CO", "bond_dissociation_enthalpy_kcal_per_mol": 99.8}
{"substituent": "methylsulfonyl", "molecule": "CC(C)(C)C(N)C(=O)NCS(C)(=O)=O", "product": "CC(C)(C)C(N)C([NH])=O + [CH2]S(C)(=O)=O", "bond_dissociation_enthalpy_kcal_per_mol": 101.1}

{"substituent": "mercapto", "molecule": "O=C(OC[N+](=O)[O-])c1cccc(S)c1", "product": "O=[C]c1cccc(S)c1 + [O]C[N+](=O)[O-]", "bond_dissociation_enthalpy_kcal_per_mol": 99.2}
{"substituent": "H", "molecule": "O=C(OC[N+](=O)[O-])c1ccccc1", "product": "O=[C]c1ccccc1 + [O]C[N+](=O)[O-]", "bond_dissociation_enthalpy_kcal_per_mol": 99.2}
{"substituent": "methylthio", "molecule": "CSc1cccc(C(=O)OC[N+](=O)[O-])c1", "product": "CSc1cccc([C]=O)c1 + [O]C[N+](=O)[O-]", "bond_dissociation_enthalpy_kcal_per_mol": 99.2}
{"substituent": "chloro", "molecule": "O=C(OC[N+](=O)[O-])c1cccc(Cl)c1", "product": "O=[C]c1cccc(Cl)c1 + [O]C[N+](=O)[O-]", "bond_dissociation_enthalpy_kcal_per_mol": 99.2}
{"substituent": "hydroxy", "molecule": "O=C(OC[N+](=O)[O-])c1cccc(O)c1", "product": "O=[C]c1cccc(O)c1 + [O]C[N+](=O)[O-]", "bond_dissociation_enthalpy_kcal_per_mol": 99.2}
{"substituent": "methoxy", "molecule": "COc1cccc(C(=O)OC[N+](=O)[O-])c1", "product": "COc1cccc([C]=O)c1 + [O]C[N+](=O)[O-]", "bond_dissociation_enthalpy_kcal_per_mol": 99.3}
{"substituent": "methyl", "molecule": "Cc1cccc(C(=O)OC[N+](=O)[O-])c1", "product": "Cc1cccc([C]=O)c1 + [O]C[N+](=O)[O-]", "bond_dissociation_enthalpy_kcal_per_mol": 99.3}
{"substituent": "hydroxymethyl", "molecule": "O=C(OC[N+](=O)[O-])c1cccc(CO)c1", "product": "O=[C]c1cccc(CO)c1 + [O]C[N+](=O)[O-]", "bond_dissociation_enthalpy_kcal_per_mol": 99.3}
{"substituent": "aminomethyl", "molecule": "NCc1cccc(C(=O)OC[N+](=O)[O-])c1", "product": "NCc1cccc([C]=O)c1 + [O]C[N+](=O)[O-]", "bond_dissociation_enthalpy_kcal_per_mol": 99.3}
{"substituent": "vinyl", "molecule": "C=Cc1cccc(C(=O)OC[N+](=O)[O-])c1", "product": "C=Cc1cccc([C]=O)c1 + [O]C[N+](=O)[O-]", "bond_dissociation_enthalpy_kcal_per_mol": 99.3}
{"substituent": "ethynyl", "molecule": "C#Cc1cccc(C(=O)OC[N+](=O)[O-])c1", "product": "C#Cc1cccc([C]=O)c1 + [O]C[N+](=O)[O-]", "bond_dissociation_enthalpy_kcal_per_mol": 99.3}
{"substituent": "methoxycarbonyl", "molecule": "COC(=O)c1cccc(C(=O)OC[N+](=O)[O-])c1", "product": "COC(=O)c1cccc([C]=O)c1 + [O]C[N+](=O)[O-]", "bond_dissociation_enthalpy_kcal_per_mol": 99.3}
{"substituent": "formyl", "molecule": "O=Cc1cccc(C(=O)OC[N+](=O)[O-])c1", "product": "O=[C]c1cccc(C=O)c1 + [O]C[N+](=O)[O-]", "bond_dissociation_enthalpy_kcal_per_mol": 99.3}
{"substituent": "cyclopropyl", "molecule": "O=C(OC[N+](=O)[O-])c1cccc(C2CC2)c1", "product": "O=[C]c1cccc(C2CC2)c1 + [O]C[N+](=O)[O-]", "bond_dissociation_enthalpy_kcal_per_mol": 99.3}
{"substituent": "carboxy", "molecule": "O=C(O)c1cccc(C(=O)OC[N+](=O)[O-])c1", "product": "O=[C]c1cccc(C(=O)O)c1 + [O]C[N+](=O)[O-]", "bond_dissociation_enthalpy_kcal_per_mol": 99.3}
{"substituent": "trifluoromethyl", "molecule": "O=C(OC[N+](=O)[O-])c1cccc(C(F)(F)F)c1", "product": "O=[C]c1cccc(C(F)(F)F)c1 + [O]C[N+](=O)[O-]", "bond_dissociation_enthalpy_kcal_per_mol": 99.4}
{"substituent": "dimethylamino", "molecule": "CN(C)c1cccc(C(=O)OC[N+](=O)[O-])c1", "product": "CN(C)c1cccc([C]=O)c1 + [O]C[N+](=O)[O-]", "bond_dissociation_enthalpy_kcal_per_mol": 99.4}
{"substituent": "acetoxy", "molecule": "CC(=O)Oc1cccc(C(=O)OC[N+](=O)[O-])c1", "product": "CC(=O)Oc1cccc([C]=O)c1 + [O]C[N+](=O)[O-]", "bond_dissociation_enthalpy_kcal_per_mol": 99.4}
{"substituent": "acetamido", "molecule": "CC(=O)Nc1cccc(C(=O)OC[N+](=O)[O-])c1", "product": "CC(=O)Nc1cccc([C]=O)c1 + [O]C[N+](=O)[O-]", "bond_dissociation_enthalpy_kcal_per_mol": 99.4}
{"substituent": "methylsulfonyl", "molecule": "CS(=O)(=O)c1cccc(C(=O)OC[N+](=O)[O-])c1", "product": "CS(=O)(=O)c1cccc([C]=O)c1 + [O]C[N+](=O)[O-]", "bond_dissociation_enthalpy_kcal_per_mol": 99.8}

Deprotonation enthalpy:

{"substituent": "nitro", "molecule": "O=C(O)c1cccc(CC[N+](=O)[O-])c1", "product": "O=C(O)c1cccc(C[CH-][N+](=O)[O-])c1", "deprotonation_enthalpy_kcal_per_mol": 347.8}
{"substituent": "formyl", "molecule": "O=CCCc1cccc(C(=O)O)c1", "product": "O=C[CH-]Cc1cccc(C(=O)O)c1", "deprotonation_enthalpy_kcal_per_mol": 354.0}
{"substituent": "acetyl", "molecule": "CC(=O)CCc1cccc(C(=O)O)c1", "product": "CC(=O)[CH-]Cc1cccc(C(=O)O)c1", "deprotonation_enthalpy_kcal_per_mol": 356.8}
{"substituent": "carboxy", "molecule": "O=C(O)CCc1cccc(C(=O)O)c1", "product": "O=C(O)[CH-]Cc1cccc(C(=O)O)c1", "deprotonation_enthalpy_kcal_per_mol": 359.6}
{"substituent": "methylsulfonyl", "molecule": "CS(=O)(=O)CCc1cccc(C(=O)O)c1", "product": "CS(=O)(=O)[CH-]Cc1cccc(C(=O)O)c1", "deprotonation_enthalpy_kcal_per_mol": 361.0}
{"substituent": "methoxycarbonyl", "molecule": "COC(=O)CCc1cccc(C(=O)O)c1", "product": "COC(=O)[CH-]Cc1cccc(C(=O)O)c1", "deprotonation_enthalpy_kcal_per_mol": 362.7}
{"substituent": "carbamoyl", "molecule": "NC(=O)CCc1cccc(C(=O)O)c1", "product": "NC(=O)[CH-]Cc1cccc(C(=O)O)c1", "deprotonation_enthalpy_kcal_per_mol": 365.5}
{"substituent": "cyano", "molecule": "N#CCCc1cccc(C(=O)O)c1", "product": "N#C[CH-]Cc1cccc(C(=O)O)c1", "deprotonation_enthalpy_kcal_per_mol": 366.0}